Calculated reaction thermochemistry (isolated molecules, 298.15 K, ±3 kJ/mol)

reaction: heat of reaction (kJ/mol)
CC1CCN(Br)CC1 + ClCl (chlorine) → CC1(Cl)CCN(Br)CC1 + Cl (hydrogen chloride): -139
CC1CCN(Br)CC1 + ClCl (chlorine) → ClCC1CCN(Br)CC1 + Cl (hydrogen chloride): -119
CSCNC(=O)OCO + OO (hydrogen peroxide) → CS(=O)CNC(=O)OCO + O (water): -217
CSCNC(=O)OCO + O (water) → CSCN + O=C(O)OCO: 37
CSCNC(=O)OCO + ClCl (chlorine) → CSCNC(=O)OC(O)Cl + Cl (hydrogen chloride): -126
CSCNC(=O)OCO + O (water) → CSCNC(=O)O + OCO: 16
CSCNC(=O)OCO → CSCNC(=O)OC=O + [H][H] (hydrogen): 59
CSCNC(=O)OCO + ClCl (chlorine) → CSC(Cl)NC(=O)OCO + Cl (hydrogen chloride): -115
FC(F)C1CCSC1 + ClCl (chlorine) → FC(F)C1CSCC1Cl + Cl (hydrogen chloride): -123
FC(F)C1CCSC1 + ClCl (chlorine) → FC(F)(Cl)C1CCSC1 + Cl (hydrogen chloride): -126
FC(F)C1CCSC1 + OO (hydrogen peroxide) → O=S1CCC(C(F)F)C1 + O (water): -219
FC(F)C1CCSC1 + C (methane) → CC1CCSC1 + FCF: 35